**Bond lengths and angles of CN(C)[C@H]1CCC[C@H]2S[C@H]21 (calculated, isolated molecules, atoms numbered as in the SMILES, hydrogens last)**

bond,length (Å)
C1-N2,1.453
N2-C3,1.450
N2-C4,1.460
C4-C5,1.521
C5-C6,1.524
C6-C7,1.528
C7-C8,1.523
C8-S9,1.821
S9-C10,1.819
C10-C4,1.522
C10-C8,1.490

angle,value (degrees)
C1-N2-C3,110.0
C1-N2-C4,115.7
C3-N2-C4,112.4
N2-C4-C5,112.6
N2-C4-C10,115.9
C5-C4-C10,111.5
C4-C5-C6,109.4
C5-C6-C7,111.8
C6-C7-C8,113.1
C7-C8-S9,118.0
C7-C8-C10,120.9
S9-C8-C10,65.8
C8-S9-C10,48.3
S9-C10-C4,120.1